# Conformers, calculated (gas phase, atoms numbered as in the SMILES, hydrogens last, machine-learned potential, ±0.4 kJ/mol)

## CCC(=O)N(C)CC(C)=O

conformer: shape, relative energy (kJ/mol)
1: C1-C2-C3-O4 3°; C2-C3-N5-C6 -17°; C3-N5-C7-C8 72°; N5-C7-C8-C9 -165°, 0.0
2: C1-C2-C3-O4 -92°; C2-C3-N5-C6 -16°; C3-N5-C7-C8 72°; N5-C7-C8-C9 -163°, 3.1
3: C1-C2-C3-O4 4°; C2-C3-N5-C6 -4°; C3-N5-C7-C8 98°; N5-C7-C8-C9 -33°, 4.4
4: C1-C2-C3-O4 92°; C2-C3-N5-C6 5°; C3-N5-C7-C8 -96°; N5-C7-C8-C9 36°, 7.0

## CCC(=O)N(C)CC(F)(F)F

1: C1-C2-C3-O4 -5°; C2-C3-N5-C6 -3°; C3-N5-C7-C8 100°; N5-C7-C8-F9 63°, 0.0
2: C1-C2-C3-O4 -1°; C2-C3-N5-C6 -180°; C3-N5-C7-C8 95°; N5-C7-C8-F9 -59°, 2.2
3: C1-C2-C3-O4 88°; C2-C3-N5-C6 -3°; C3-N5-C7-C8 101°; N5-C7-C8-F9 -178°, 4.3
4: C1-C2-C3-O4 -97°; C2-C3-N5-C6 0°; C3-N5-C7-C8 102°; N5-C7-C8-F9 64°, 5.1
5: C1-C2-C3-O4 94°; C2-C3-N5-C6 178°; C3-N5-C7-C8 -94°; N5-C7-C8-F9 59°, 6.3

## CCC(=O)N(C)CC1CC1

1: C1-C2-C3-O4 -1°; C2-C3-N5-C6 -10°; C3-N5-C7-C8 95°; N5-C7-C8-C9 -78°, 0.0
2: C1-C2-C3-O4 -2°; C2-C3-N5-C6 13°; C3-N5-C7-C8 -86°; N5-C7-C8-C9 -156°, 1.1
3: C1-C2-C3-O4 2°; C2-C3-N5-C6 176°; C3-N5-C7-C8 92°; N5-C7-C8-C9 157°, 1.5
4: C1-C2-C3-O4 -96°; C2-C3-N5-C6 -8°; C3-N5-C7-C8 96°; N5-C7-C8-C9 -147°, 3.7
5: C1-C2-C3-O4 93°; C2-C3-N5-C6 -10°; C3-N5-C7-C8 98°; N5-C7-C8-C9 -148°, 4.1